**Enthalpies of isomers (calculated, isolated molecules, 298.15 K, ±0.8 kcal/mol)**

**C3H6N4O3S2**

isomer	relative enthalpy (kcal/mol)
O=S(=O)(NCCO)c1nnsn1	7.3
NS(=O)(=O)[C@H](CO)c1nnns1	0.0

**C19H28NO2P**

isomer	relative enthalpy (kcal/mol)
C[C@H]1CC[C@@]2(/C=N/c3ccccc3P(C)C)CCOCC[C@H]2O1	0.0
C#C[C@]1(C[C@H](NC)c2cc(O)cc(P(C)C)c2)CCCCCO1	32.3